**Conformers (calculated, gas phase, atoms numbered as in the SMILES, hydrogens last, machine-learned potential, ±0.1 kcal/mol)**

CN(/C=C\N)CCF:

| conformer | shape | energy above the lowest (kcal/mol) |
| --- | --- | --- |
| 1 | C1-N2-C3-C4 -135°; C3-C4-N5-H14 16°; C1-N2-C6-C7 165°; N2-C6-C7-F8 -68° | 0.00 |
| 2 | C1-N2-C3-C4 157°; C3-C4-N5-H14 -152°; C1-N2-C6-C7 -82°; N2-C6-C7-F8 -67° | 0.71 |
| 3 | C1-N2-C3-C4 -86°; C3-C4-N5-H14 -151°; C1-N2-C6-C7 163°; N2-C6-C7-F8 176° | 0.89 |
| 4 | C1-N2-C3-C4 -151°; C3-C4-N5-H14 25°; C1-N2-C6-C7 -69°; N2-C6-C7-F8 71° | 1.22 |
| 5 | C1-N2-C3-C4 -87°; C3-C4-N5-H14 -20°; C1-N2-C6-C7 72°; N2-C6-C7-F8 -77° | 1.63 |

19
CN(/C=C\N)CCF conformer 1, 0.00 kcal/mol
C 0.8496 -0.1735 -1.9811
N 0.2926 -0.1364 -0.6378
C 0.3855 1.1781 -0.0922
C 0.8053 1.3823 1.1626
N 1.0825 0.3724 2.0699
C -1.0720 -0.6511 -0.6302
C -1.5626 -0.9592 0.7601
F -0.8528 -2.0355 1.2809
H 0.2926 0.4667 -2.6815
H 1.8814 0.1684 -1.9519
H 0.8297 -1.1950 -2.3573
H 0.1092 2.0225 -0.7200
H 0.8728 2.3906 1.5468
H 1.1822 -0.5358 1.6389
H 1.8078 0.5804 2.7335
H -1.7779 0.0547 -1.0973
H -1.0909 -1.5731 -1.2135
H -2.6148 -1.2408 0.7364
H -1.4202 -0.1158 1.4337

19
CN(/C=C\N)CCF conformer 2, 0.71 kcal/mol
C 1.5516 -1.0776 -0.6840
N 0.3372 -0.4382 -0.2186
C -0.8283 -1.0036 -0.7991
C -2.0206 -0.8915 -0.1995
N -2.2284 -0.1769 0.9757
C 0.3998 1.0155 -0.3158
C 1.1346 1.6290 0.8489
F 0.4018 1.4441 2.0162
H 1.7137 -0.9253 -1.7614
H 2.4147 -0.6818 -0.1515
H 1.4978 -2.1458 -0.4877
H -0.7364 -1.5231 -1.7463
H -2.9023 -1.2970 -0.6731
H -2.9887 -0.5162 1.5394
H -1.3852 -0.0348 1.5154
H -0.6161 1.4077 -0.3214
H 0.8882 1.3395 -1.2481
H 1.2552 2.7023 0.7039
H 2.1113 1.1737 1.0070

19
CN(/C=C\N)CCF conformer 3, 0.89 kcal/mol
C 0.7369 1.6966 -0.3459
N 0.0357 0.4226 -0.1984
C 0.3914 -0.2290 1.0195
C 1.4682 -1.0205 1.0777
N 2.3193 -1.2359 -0.0012
C -1.4021 0.5916 -0.3233
C -2.0615 -0.7443 -0.5779
F -3.4395 -0.5757 -0.5961
H 1.8069 1.5280 -0.2470
H 0.5348 2.1095 -1.3335
H 0.4278 2.4283 0.4118
H -0.2018 -0.0333 1.9081
H 1.7627 -1.4711 2.0142
H 2.7712 -2.1345 -0.0031
H 1.8749 -1.0270 -0.8840
H -1.6060 1.2563 -1.1625
H -1.8427 1.0463 0.5767
H -1.8194 -1.4594 0.2066
H -1.7567 -1.1484 -1.5419

19
CN(/C=C\N)CCF conformer 4, 1.22 kcal/mol
C -0.9668 -0.8002 1.5345
N 0.0012 -0.1737 0.6472
C 0.4960 -1.0643 -0.3410
C 1.7267 -0.9130 -0.8452
N 2.5799 0.1254 -0.4699
C -0.4156 1.1192 0.1115
C -1.5586 1.0999 -0.8781
F -2.7570 0.7865 -0.2404
H -1.8343 -1.2082 1.0051
H -0.4770 -1.6066 2.0773
H -1.3253 -0.0651 2.2525
H -0.1418 -1.8702 -0.6885
H 2.0800 -1.5650 -1.6304
H 2.3538 0.4705 0.4536
H 3.5566 -0.1040 -0.5480
H -0.6831 1.7670 0.9484
H 0.4419 1.5669 -0.3968
H -1.3947 0.3538 -1.6554
H -1.6817 2.0812 -1.3367

C#Cc1cccc(S(=O)(=O)NCCN)c1:

| conformer | shape | energy above the lowest (kcal/mol) |
| --- | --- | --- |
| 1 | C6-C7-S8-O9 -29°; C7-S8-N11-C12 64°; S8-N11-C12-C13 -178°; N11-C12-C13-N14 58°; C12-C13-N14-H25 -164° | 0.00 |
| 2 | C6-C7-S8-O9 13°; C7-S8-N11-C12 62°; S8-N11-C12-C13 -177°; N11-C12-C13-N14 57°; C12-C13-N14-H25 -165° | 0.12 |
| 3 | C6-C7-S8-O9 -136°; C7-S8-N11-C12 -88°; S8-N11-C12-C13 -90°; N11-C12-C13-N14 -56°; C12-C13-N14-H25 -80° | 1.25 |
| 4 | C6-C7-S8-O9 -158°; C7-S8-N11-C12 62°; S8-N11-C12-C13 161°; N11-C12-C13-N14 53°; C12-C13-N14-H25 -96° | 1.60 |

CC(=O)c1nccc(N(/C=C/[C@H]2CCCCO2)C(C)=O)c1N:

| conformer | shape | energy above the lowest (kcal/mol) |
| --- | --- | --- |
| 1 | C1-C2-C4-N5 1°; C7-C8-N9-C10 100°; C8-N9-C10-C11 -3°; C10-C11-C12-C13 122°; C8-N9-C18-C19 0°; C11 on C12 equatorial; hydrogen bond N22-H···O3 1.92 Å | 0.00 |
| 2 | C1-C2-C4-N5 -1°; C7-C8-N9-C10 -94°; C8-N9-C10-C11 1°; C10-C11-C12-C13 -121°; C8-N9-C18-C19 0°; C11 on C12 equatorial; hydrogen bond N22-H···O3 1.92 Å | 0.24 |
| 3 | C1-C2-C4-N5 -1°; C7-C8-N9-C10 -95°; C8-N9-C10-C11 3°; C10-C11-C12-C13 4°; C8-N9-C18-C19 -1°; C11 on C12 equatorial; hydrogen bond N22-H···O3 1.92 Å | 0.54 |
| 4 | C1-C2-C4-N5 -1°; C7-C8-N9-C10 -95°; C8-N9-C10-C11 -177°; C10-C11-C12-C13 -124°; C8-N9-C18-C19 -2°; C11 on C12 equatorial; hydrogen bond N22-H···O3 1.92 Å | 3.03 |
| 5 | C1-C2-C4-N5 0°; C7-C8-N9-C10 -94°; C8-N9-C10-C11 -175°; C10-C11-C12-C13 -122°; C8-N9-C18-C19 -2°; C11 on C12 equatorial; hydrogen bond N22-H···O3 1.92 Å | 3.04 |